**Computed enthalpies of isomers of C17H13N (gas phase, 298.15 K, ±0.012 eV)**

isomer	ΔH relative to the lowest isomer listed (eV)
C(=N\c1cccc2ccccc12)/c1ccccc1	0.000
C(=N/c1cccc2ccccc12)/c1ccccc1	0.200